**Calculated deprotonation enthalpies (isolated molecules, 298.15 K, ±0.5 kcal/mol)**

CCC1CCC1=O:

ion formed: atom, deprotonation enthalpy (kcal/mol)
- CC[C-]1CCC1=O: C, 365.3
- CCC1C[CH-]C1=O: C, 365.3

CN(C)C1CCC1=O:

- CN(C)C1C[CH-]C1=O: C, 362.2
- CN(C)[C-]1CCC1=O: C, 363.8

CP(C)C1CCC1=O:

- CP(C)[C-]1CCC1=O: C, 355.4
- CP(C)C1C[CH-]C1=O: C, 359.7

N#CC1CCC1=O:

- N#C[C-]1CCC1=O: C, 336.3
- N#CC1C[CH-]C1=O: C, 348.2

N#CCC1CCC1=O:

- N#CC[C-]1CCC1=O: C, 352.7
- N#CCC1C[CH-]C1=O: C, 352.9
- N#C[CH-]C1CCC1=O: C, 363.2

NC(=O)C1CCC1=O:

- NC(=O)[C-]1CCC1=O: C, 341.6
- NC(=O)C1C[CH-]C1=O: C, 352.8
- [NH-]C(=O)C1CCC1=O: N, 354.7

NC1CCC1=O:

- NC1C[CH-]C1=O: C, 363.3
- N[C-]1CCC1=O: C, 364.9
- [NH-]C1CCC1=O: N, 384.5

O=C(O)CC1CCC1=O:

- O=C([O-])CC1CCC1=O: O, 337.9
- O=C(O)CC1C[CH-]C1=O: C, 348.7
- O=C(O)[CH-]C1CCC1=O: C, 360.2